Computed acidities (isolated molecules, 298.15 K, from a machine-learned potential, ±0.7 kcal/mol):

COc1ncoc1C(=O)CC1CCCC1C(C)c1ncccc1F:

| ion formed | atom | deprotonation enthalpy (kcal/mol) |
| --- | --- | --- |
| COc1ncoc1C(=O)[CH-]C1CCCC1C(C)c1ncccc1F | C | 356.9 |

COc1ncsc1CNc1cccc2c1CC(OC(F)(F)F)CS2:

| ion formed | atom | deprotonation enthalpy (kcal/mol) |
| --- | --- | --- |
| COc1ncsc1C[N-]c1cccc2c1CC(OC(F)(F)F)CS2 | N | 344.8 |

COc1nnc(C(=O)NC2CCSC2)cc1OC(F)(F)F:

| ion formed | atom | deprotonation enthalpy (kcal/mol) |
| --- | --- | --- |
| COc1nnc(C(=O)[N-]C2CCSC2)cc1OC(F)(F)F | N | 347.3 |

COc1nnc(C(NC(=O)C2(C)CCCS2)OC(F)(F)F)o1:

| ion formed | atom | deprotonation enthalpy (kcal/mol) |
| --- | --- | --- |
| COc1nnc(C([N-]C(=O)C2(C)CCCS2)OC(F)(F)F)o1 | N | 340.7 |

COc1nnc(C)[nH]1:

| ion formed | atom | deprotonation enthalpy (kcal/mol) |
| --- | --- | --- |
| COc1nnc(C)[n-]1 | N | 339.7 |